Computed forces (±0.009 eV/Å), one bond to hydrogen stretched or pressed. Atoms in the order of the SMILES, hydrogens last

| molecule | bond | relaxed length (Å) | length (Å) | force on H, away from its neighbour (eV/Å) | energy above the relaxed shape (eV) |
| --- | --- | --- | --- | --- | --- |
| C#CCCCCCl | C5–H13 | 1.090 | 1.417 | -4.414 | 0.978 |
| CN(/C=C/P(C)C)CC=O | C7–H21 | 1.089 | 1.001 | 3.748 | 0.150 |